Bond strengths of O=C(O)C(=O)CB(O)O (computed, gas phase, 298.15 K, from a machine-learned potential, ±0.5 kcal/mol):

| bond | radicals formed | bond dissociation enthalpy (kcal/mol) |
| --- | --- | --- |
| C-O | O=[C]C(=O)CB(O)O + hydroxyl radical ([OH]) | 108.4 |
| C-C | O=[C]O + O=[C]CB(O)O | 82.6 |
| C-C | O=[C]C(=O)O + [CH2]B(O)O | 88.7 |
| C-B | [CH2]C(=O)C(=O)O + O[B]O | 101.4 |
| B-O | O=C(O)C(=O)C[B]O + hydroxyl radical ([OH]) | 150.1 |
| O-H | [O]C(=O)C(=O)CB(O)O + hydrogen atom ([H]) | 115.8 |
| C-H | O=C(O)C(=O)[CH]B(O)O + hydrogen atom ([H]) | 92.7 |
| O-H | [O]B(O)CC(=O)C(=O)O + hydrogen atom ([H]) | 116.6 |